**Conformers (computed, gas phase, atoms numbered as in the SMILES, hydrogens last, ±0.1 kcal/mol)**

COCOC(=O)CCC(=O)O

conformer: shape | relative energy (kcal/mol)
- 1: C1-O2-C3-O4 69°; O2-C3-O4-C5 88°; C3-O4-C5-O6 4°; O4-C5-C7-C8 -165°; C5-C7-C8-C9 68° | 0.00
- 2: C1-O2-C3-O4 71°; O2-C3-O4-C5 -178°; C3-O4-C5-O6 -1°; O4-C5-C7-C8 -161°; C5-C7-C8-C9 67° | 0.17
- 3: C1-O2-C3-O4 -69°; O2-C3-O4-C5 -86°; C3-O4-C5-O6 -5°; O4-C5-C7-C8 178°; C5-C7-C8-C9 -179° | 0.78
- 4: C1-O2-C3-O4 -71°; O2-C3-O4-C5 -179°; C3-O4-C5-O6 0°; O4-C5-C7-C8 -178°; C5-C7-C8-C9 -180° | 1.29
- 5: C1-O2-C3-O4 -71°; O2-C3-O4-C5 179°; C3-O4-C5-O6 -3°; O4-C5-C7-C8 -26°; C5-C7-C8-C9 -60° | 1.72

CO[C@]1(OC(=O)C2CCCCC2)CCC[C@H]1C(N)=O

- 1: C1-O2-C3-O4 62°; O2-C3-O4-C5 -168°; C3-O4-C5-O6 6°; O4-C5-C7-C8 -70°; C15-C16-C17-N18 -168°; C5 on C7 equatorial | 0.00
- 2: C1-O2-C3-O4 50°; O2-C3-O4-C5 167°; C3-O4-C5-O6 6°; O4-C5-C7-C8 -61°; C15-C16-C17-N18 -20°; C5 on C7 equatorial | 1.49
- 3: C1-O2-C3-O4 -48°; O2-C3-O4-C5 -66°; C3-O4-C5-O6 -1°; O4-C5-C7-C8 -135°; C15-C16-C17-N18 -148°; C5 on C7 equatorial | 2.01
- 4: C1-O2-C3-O4 45°; O2-C3-O4-C5 62°; C3-O4-C5-O6 -6°; O4-C5-C7-C8 73°; C15-C16-C17-N18 14°; C5 on C7 equatorial | 3.42